Calculated conformers of Fc1cnnc(N[C@H]([C@H]2CC[C@H](OC(F)(F)F)S2)C(F)(F)F)c1 (gas phase, atoms numbered as in the SMILES, hydrogens last, from a machine-learned potential, ±0.1 kcal/mol)

conformer: shape | ΔE (kcal/mol)
- 1: N5-C6-N7-C8 10°; C6-N7-C8-C9 -106°; N7-C8-C9-C10 48°; C11-C12-O13-C14 152°; C12-O13-C14-F15 175° | 0.00
- 2: N5-C6-N7-C8 12°; C6-N7-C8-C9 -110°; N7-C8-C9-C10 53°; C11-C12-O13-C14 155°; C12-O13-C14-F15 175° | 2.02
- 3: N5-C6-N7-C8 14°; C6-N7-C8-C9 -132°; N7-C8-C9-C10 -45°; C11-C12-O13-C14 107°; C12-O13-C14-F15 -178° | 2.32
- 4: N5-C6-N7-C8 13°; C6-N7-C8-C9 -113°; N7-C8-C9-C10 53°; C11-C12-O13-C14 109°; C12-O13-C14-F15 -58° | 2.92